A distorted molecule, calculated positions (Å) and forces (kcal/mol/Å, ±0.2). Atoms in the order of the SMILES, hydrogens last

**COc1ccc(C/C=C/Oc2ccccc2)cc1**

Energy above the relaxed shape: 15.3 kcal/mol

atom  x (Å)   y (Å)   z (Å)   Fx (kcal/mol/Å)  Fy (kcal/mol/Å)  Fz (kcal/mol/Å)
C1    -2.146  -4.537  0.787   2.4              10.8             16.6
O2    -2.602  -3.186  0.955   -14.4            -43.5            -12.1
C3    -1.733  -2.319  1.444   33.0             44.7             5.1
C4    -2.214  -0.998  1.567   9.5              1.5              5.3
C5    -1.366  0.021   2.014   39.8             -41.6            11.7
C6    0.006   -0.219  2.393   -45.5            -41.2            -32.0
C7    0.913   0.868   2.834   -27.6            10.7             -20.0
C8    1.485   1.633   1.666   16.9             20.3             16.1
C9    1.344   1.316   0.389   2.5              -25.5            -24.0
O10   2.039   1.985   -0.618  -5.2             -2.9             20.1
C11   1.429   2.092   -1.840  -33.2            -15.8            29.7
C12   0.034   1.914   -1.970  64.1             23.7             -117.5
C13   -0.468  2.026   -3.323  0.5              -6.2             56.5
C14   0.357   2.307   -4.390  12.3             8.4              12.1
C15   1.715   2.535   -4.180  13.7             -17.7            20.3
C16   2.260   2.362   -2.895  5.6              19.1             -30.7
C17   0.438   -1.550  2.172   33.4             40.4             33.6
C18   -0.368  -2.557  1.745   -37.5            -44.8            -15.4
H19   -1.333  -4.605  0.079   5.1              3.6              -7.7
H20   -2.973  -5.133  0.451   -9.6             0.6              -4.1
H21   -1.795  -4.936  1.740   -1.0             0.4              0.8
H22   -3.262  -0.792  1.325   10.7             -2.0             1.6
H23   -1.734  0.986   2.147   -16.2            34.9             1.8
H24   1.678   0.458   3.446   19.1             -4.5             12.8
H25   0.311   1.552   3.441   6.9              1.8              1.7
H26   2.098   2.507   1.942   -8.1             -8.8             -8.1
H27   0.825   0.380   0.059   7.6              24.8             5.8
H28   -0.566  1.732   -1.186  -46.1            -13.6            58.4
H29   -1.535  1.899   -3.422  -1.3             -0.2             -8.2
H30   -0.026  2.432   -5.364  -11.7            -0.6             -19.7
H31   2.393   2.714   -5.004  -3.8             4.2              -0.5
H32   3.315   2.539   -2.693  -5.9             -4.4             -2.5
H33   1.467   -1.813  2.469   -10.6            4.7              -7.0
H34   0.033   -3.586  1.676   -5.3             18.7             -0.5